# Calculated tautomeric equilibria (isolated molecules, 298.15 K, ±0.016 eV)

| tautomer A | tautomer B | ΔH (A to B) (eV) | ΔG (A to B) (eV) | B at equilibrium (%) |
| --- | --- | --- | --- | --- |
| COCN=CC=CN | COCNC=CC=N | -0.001 | 0.007 | 44 |
| COCN=CC=CN | COCN=CCC=N | 0.413 | 0.378 | <1 |
| CSN=CC=C[N+](=O)[O-] | CSN=CC=C=[N+]([O-])O | 1.668 | 1.634 | <1 |
| N=CC=CN | N=CCC=N | 0.410 | 0.386 | <1 |
| N=CC=C[N+](=O)[O-] | N=CC=C=[N+]([O-])O | 1.720 | 1.689 | <1 |
| NC(=O)C=CC=NF | N=C(O)C=CC=NF | 0.460 | 0.507 | <1 |
| NC=CC=NC(N)=O | N=C(O)N=CC=CN | 0.634 | 0.656 | <1 |
| NC=CC=NC(N)=O | N=CCC=NC(=N)O | 1.132 | 1.114 | <1 |
| NC=CC=NC(N)=O | N=CC=CNC(=N)O | 0.623 | 0.653 | <1 |
| NC=CC=NC(N)=O | N=CC=CN=C(N)O | 0.811 | 0.803 | <1 |